**Computed reaction enthalpies from bond strengths (isolated molecules, 298.15 K, bond dissociation enthalpies in kJ/mol, machine-learned potential, ±2 kJ/mol)**

COC(=O)C(O)C#N + F -> N#CC(O)C(=O)F + CO: ΔH 62 kJ/mol
  broken: C-O in COC(=O)C(O)C#N 433, F-H in F 570
  formed: C-F in N#CC(O)C(=O)F 503, O-H in CO 438